**Electron affinities of radicals, calculated (isolated molecules, 298.15 K, ±2 kJ/mol)**

radical	anion	electron affinity (kJ/mol)
[O]NC1CCCCCNC1Br	[O-]NC1CCCCCNC1Br	84.9
CC#CC1[N]C1C1CCC1	CC#CC1[N-]C1C1CCC1	125.7
O[N]c1c(B(O)O)c2cnccc2c2[nH]nnc12	O[N-]c1c(B(O)O)c2cnccc2c2[nH]nnc12	200.4
[O]Nc1c(B(O)O)c2cnccc2c2[nH]nnc12	[O-]Nc1c(B(O)O)c2cnccc2c2[nH]nnc12	232.5
CN=C([CH]C(=O)O)OC	CN=C([CH-]C(=O)O)OC	240.8
CCC1=C[N]C(Cl)=N1	CCc1c[n-]c(Cl)n1	268.7
COc1cc(C([NH])=O)no1	COc1cc(C([NH-])=O)no1	312.1
[C]#CCSCc1ccccc1	[C-]#CCSCc1ccccc1	324.1
ONc1c2c(c3ccncc3c1B(O)O)[N]N=N2	ONc1c(B(O)O)c2cnccc2c2[n-]nnc12	338.2
CC(CBr)OC(=O)[CH]C(=O)O	CC(CBr)OC(=O)[CH-]C(=O)O	338.7
CN=C(CC([O])=O)OC	CN=C(CC(=O)[O-])OC	358.7
[O]B(O)c1c(NO)c2nn[nH]c2c2ccncc12	[O-]B(O)c1c(NO)c2nn[nH]c2c2ccncc12	376.5
[O]B(O)C(O)CC(=O)CCF	O=C(CCF)CC(O)B([O-])O	380.9
CC(CBr)OC(=O)CC([O])=O	CC(CBr)OC(=O)CC(=O)[O-]	392.5